Isomers (computed, isolated molecules, 298.15 K)

C5H7ClO2 (±0.4 kcal/mol)

isomer: relative enthalpy (kcal/mol)
C[C@H]1C[C@H](Cl)OC1=O: 0.0
O=C[C@H](O)/C=C/CCl: 33.9
COCC(=C=O)CCl: 45.5

C6H10O2 (±0.18 kcal/mol)

C1CO[C@H]([C@@H]2CO2)C1: 0.0
C1CO[C@H]([C@H]2CO2)C1: 0.6

C14H21N7O2 (±0.3 kcal/mol)

CC[C@H]1NC[C@@H]([C@H](C)c2cc3c(nnn3CO)nc2/C=N/O)N1: 0.0
CC[C@H]1NC[C@H]([C@@H](C)c2cc3c(nnn3CO)nc2/C=N/O)N1: 0.5
CC[C@H]1NC[C@@H]([C@H](C)c2cc3c(nnn3CO)nc2/C=N\O)N1: 3.2
CC[C@H]1NC[C@H]([C@H](C)c2cc3c(nnn3CO)nc2/C=N\O)N1: 3.6

C7H11N2OP (±0.5 kcal/mol)

COc1nccc(P(C)C)n1: 0.0
CP(C)c1cnc(CO)cn1: 4.4
CP(C)/C=N/C(=O)CCC#N: 8.4
CP(C)c1cc([C@H]2CO2)[nH]n1: 33.4